Bond strengths, calculated (gas phase, 298.15 K, ±0.6 kcal/mol)

**Cc1cc2ccc(C(C)C)cc2o1**

{"bond": "C-C", "radicals_formed": "[CH3] (methyl radical) + CC(C)c1ccc2c[c]oc2c1", "bond_dissociation_enthalpy_kcal_per_mol": 113.3}
{"bond": "C-C", "radicals_formed": "Cc1cc2cc[c]cc2o1 + C[CH]C (isopropyl radical)", "bond_dissociation_enthalpy_kcal_per_mol": 100.8}
{"bond": "C-C", "radicals_formed": "C[CH]c1ccc2cc(C)oc2c1 + [CH3] (methyl radical)", "bond_dissociation_enthalpy_kcal_per_mol": 75.6}
{"bond": "C-H", "radicals_formed": "[CH2]c1cc2ccc(C(C)C)cc2o1 + [H] (hydrogen atom)", "bond_dissociation_enthalpy_kcal_per_mol": 86.5}
{"bond": "C-H", "radicals_formed": "Cc1[c]c2ccc(C(C)C)cc2o1 + [H] (hydrogen atom)", "bond_dissociation_enthalpy_kcal_per_mol": 120.0}
{"bond": "C-H", "radicals_formed": "Cc1cc2[c]cc(C(C)C)cc2o1 + [H] (hydrogen atom)", "bond_dissociation_enthalpy_kcal_per_mol": 113.1}
{"bond": "C-H", "radicals_formed": "Cc1cc2c[c]c(C(C)C)cc2o1 + [H] (hydrogen atom)", "bond_dissociation_enthalpy_kcal_per_mol": 112.4}
{"bond": "C-H", "radicals_formed": "C[C](C)c1ccc2cc(C)oc2c1 + [H] (hydrogen atom)", "bond_dissociation_enthalpy_kcal_per_mol": 86.4}
{"bond": "C-H", "radicals_formed": "[CH2]C(C)c1ccc2cc(C)oc2c1 + [H] (hydrogen atom)", "bond_dissociation_enthalpy_kcal_per_mol": 101.5}
{"bond": "C-H", "radicals_formed": "Cc1cc2ccc(C(C)C)[c]c2o1 + [H] (hydrogen atom)", "bond_dissociation_enthalpy_kcal_per_mol": 114.3}

**COc1nc(Br)co1**

{"bond": "C-O", "radicals_formed": "[CH3] (methyl radical) + [O]c1nc(Br)co1", "bond_dissociation_enthalpy_kcal_per_mol": 55.9}
{"bond": "C-O", "radicals_formed": "C[O] (methoxy radical) + Brc1co[c]n1", "bond_dissociation_enthalpy_kcal_per_mol": 113.9}
{"bond": "C-Br", "radicals_formed": "COc1n[c]co1 + [Br] (bromine atom)", "bond_dissociation_enthalpy_kcal_per_mol": 85.5}
{"bond": "C-H", "radicals_formed": "[CH2]Oc1nc(Br)co1 + [H] (hydrogen atom)", "bond_dissociation_enthalpy_kcal_per_mol": 100.3}
{"bond": "C-H", "radicals_formed": "COc1nc(Br)[c]o1 + [H] (hydrogen atom)", "bond_dissociation_enthalpy_kcal_per_mol": 123.6}

**CC(=O)C1CCC1(CC(C)(C)C)C(F)(F)F**

{"bond": "C-C", "radicals_formed": "[CH3] (methyl radical) + CC(C)(C)CC1(C(F)(F)F)CCC1[C]=O", "bond_dissociation_enthalpy_kcal_per_mol": 85.5}
{"bond": "C-C", "radicals_formed": "C[C]=O (acetyl radical) + CC(C)(C)CC1(C(F)(F)F)[CH]CC1", "bond_dissociation_enthalpy_kcal_per_mol": 82.5}
{"bond": "C-C", "radicals_formed": "CC(=O)C1CC[C]1C(F)(F)F + [CH2]C(C)(C)C", "bond_dissociation_enthalpy_kcal_per_mol": 86.6}
{"bond": "C-C", "radicals_formed": "[CH2]C1(C(F)(F)F)CCC1C(C)=O + C[C](C)C (tert-butyl radical)", "bond_dissociation_enthalpy_kcal_per_mol": 80.9}
{"bond": "C-C", "radicals_formed": "C[C](C)CC1(C(F)(F)F)CCC1C(C)=O + [CH3] (methyl radical)", "bond_dissociation_enthalpy_kcal_per_mol": 82.5}
{"bond": "C-C", "radicals_formed": "CC(=O)C1CC[C]1CC(C)(C)C + F[C](F)F", "bond_dissociation_enthalpy_kcal_per_mol": 94.1}
{"bond": "C-F", "radicals_formed": "CC(=O)C1CCC1(CC(C)(C)C)[C](F)F + [F] (fluorine atom)", "bond_dissociation_enthalpy_kcal_per_mol": 124.1}
{"bond": "C-H", "radicals_formed": "[CH2]C(=O)C1CCC1(CC(C)(C)C)C(F)(F)F + [H] (hydrogen atom)", "bond_dissociation_enthalpy_kcal_per_mol": 96.0}
{"bond": "C-H", "radicals_formed": "CC(=O)[C]1CCC1(CC(C)(C)C)C(F)(F)F + [H] (hydrogen atom)", "bond_dissociation_enthalpy_kcal_per_mol": 91.2}
{"bond": "C-H", "radicals_formed": "CC(=O)C1[CH]CC1(CC(C)(C)C)C(F)(F)F + [H] (hydrogen atom)", "bond_dissociation_enthalpy_kcal_per_mol": 102.5}
{"bond": "C-H", "radicals_formed": "CC(=O)C1C[CH]C1(CC(C)(C)C)C(F)(F)F + [H] (hydrogen atom)", "bond_dissociation_enthalpy_kcal_per_mol": 100.6}
{"bond": "C-H", "radicals_formed": "CC(=O)C1CCC1([CH]C(C)(C)C)C(F)(F)F + [H] (hydrogen atom)", "bond_dissociation_enthalpy_kcal_per_mol": 98.1}
{"bond": "C-H", "radicals_formed": "[CH2]C(C)(C)CC1(C(F)(F)F)CCC1C(C)=O + [H] (hydrogen atom)", "bond_dissociation_enthalpy_kcal_per_mol": 101.3}